# Enthalpies of homolysis, computed (gas phase, 298.15 K, machine-learned potential, ±2 kJ/mol)

## O=C(O)C(CO)c1ccco1

| bond | radicals formed | enthalpy of homolysis (kJ/mol) |
| --- | --- | --- |
| C-C | O=C(O)[CH]c1ccco1 + [CH2]O | 273.0 |
| C-C | O=[C]O + OC[CH]c1ccco1 | 318.5 |
| C-H | O=C(O)[C](CO)c1ccco1 + hydrogen atom, [H] | 333.2 |
| C-H | O=C(O)C([CH]O)c1ccco1 + hydrogen atom, [H] | 396.6 |
| C-O | [CH2]C(C(=O)O)c1ccco1 + hydroxyl radical, [OH] | 401.8 |
| C-C | O=C(O)[CH]CO + [c]1ccco1 | 435.2 |
| O-H | [O]CC(C(=O)O)c1ccco1 + hydrogen atom, [H] | 443.5 |
| C-O | O=[C]C(CO)c1ccco1 + hydroxyl radical, [OH] | 454.3 |
| O-H | [O]C(=O)C(CO)c1ccco1 + hydrogen atom, [H] | 458.5 |
| C-H | O=C(O)C(CO)c1c[c]co1 + hydrogen atom, [H] | 495.8 |
| C-H | O=C(O)C(CO)c1[c]cco1 + hydrogen atom, [H] | 496.5 |
| C-H | O=C(O)C(CO)c1cc[c]o1 + hydrogen atom, [H] | 498.9 |

## C=CC1CCCC(O)(F)CC1

| bond | radicals formed | enthalpy of homolysis (kJ/mol) |
| --- | --- | --- |
| C-H | C=C[C]1CCCC(O)(F)CC1 + hydrogen atom, [H] | 339.2 |
| C-H | C=CC1[CH]CCC(O)(F)CC1 + hydrogen atom, [H] | 404.9 |
| C-C | vinyl radical, [CH]=C + OC1(F)CC[CH]CCC1 | 405.5 |
| C-H | C=CC1C[CH]CC(O)(F)CC1 + hydrogen atom, [H] | 407.7 |
| C-H | C=CC1[CH]CC(O)(F)CCC1 + hydrogen atom, [H] | 408.0 |
| C-H | C=CC1C[CH]C(O)(F)CCC1 + hydrogen atom, [H] | 409.5 |
| C-H | C=CC1CC[CH]C(O)(F)CC1 + hydrogen atom, [H] | 412.7 |
| C-O | C=CC1CCC[C](F)CC1 + hydroxyl radical, [OH] | 432.6 |
| O-H | C=CC1CCCC([O])(F)CC1 + hydrogen atom, [H] | 440.3 |
| C-H | C=[C]C1CCCC(O)(F)CC1 + hydrogen atom, [H] | 451.7 |
| C-H | [CH]=CC1CCCC(O)(F)CC1 + hydrogen atom, [H] | 464.6 |
| C-F | C=CC1CCC[C](O)CC1 + fluorine atom, [F] | 499.0 |